## Calculated bond strengths (isolated molecules, 298.15 K, ±0.5 kcal/mol)

### C=Cc1ncc(O)cn1

bond: radicals formed | bond dissociation enthalpy (kcal/mol)
C-C: vinyl radical, [CH]=C + Oc1cn[c]nc1 | 115.8
C-H: [CH]=Cc1ncc(O)cn1 + hydrogen atom, [H] | 112.5
C-H: C=[C]c1ncc(O)cn1 + hydrogen atom, [H] | 112.2
C-O: C=Cc1nc[c]cn1 + hydroxyl radical, [OH] | 111.4
C-H: C=Cc1n[c]c(O)cn1 + hydrogen atom, [H] | 104.8
O-H: C=Cc1ncc([O])cn1 + hydrogen atom, [H] | 85.8

### C=Cc1ncc(S)cn1

C-C: vinyl radical, [CH]=C + Sc1cn[c]nc1 | 115.6
C-H: [CH]=Cc1ncc(S)cn1 + hydrogen atom, [H] | 112.4
C-H: C=[C]c1ncc(S)cn1 + hydrogen atom, [H] | 112.3
C-H: C=Cc1n[c]c(S)cn1 + hydrogen atom, [H] | 105.7
C-S: C=Cc1nc[c]cn1 + sulfanyl radical, [SH] | 88.7
S-H: C=Cc1ncc([S])cn1 + hydrogen atom, [H] | 79.4

### CC(C)c1cncnc1

C-H: CC(C)c1cn[c]nc1 + hydrogen atom, [H] | 109.1
C-H: CC(C)c1[c]ncnc1 + hydrogen atom, [H] | 105.4
C-C: isopropyl radical, C[CH]C + [c]1cncnc1 | 102.6
C-H: [CH2]C(C)c1cncnc1 + hydrogen atom, [H] | 101.7
C-H: C[C](C)c1cncnc1 + hydrogen atom, [H] | 87.1
C-C: methyl radical, [CH3] + C[CH]c1cncnc1 | 77.3

### CCc1cnc(S)nc1

C-H: CCc1[c]nc(S)nc1 + hydrogen atom, [H] | 106.3
C-C: ethyl radical, [CH2]C + Sc1nc[c]cn1 | 105.0
C-H: [CH2]Cc1cnc(S)nc1 + hydrogen atom, [H] | 101.9
S-H: CCc1cnc([S])nc1 + hydrogen atom, [H] | 89.5
C-H: C[CH]c1cnc(S)nc1 + hydrogen atom, [H] | 87.6
C-S: CCc1cn[c]nc1 + sulfanyl radical, [SH] | 87.2
C-C: methyl radical, [CH3] + [CH2]c1cnc(S)nc1 | 77.8